Acidities (computed, isolated molecules, 298.15 K, machine-learned potential, ±0.02 eV):

CC(C)C(CC(F)F)=NO

| ion formed | atom | deprotonation enthalpy (eV) |
| --- | --- | --- |
| CC(C)C(CC(F)F)=N[O-] | O | 15.351 |

N#CCC(O)C(O)CF

| ion formed | atom | deprotonation enthalpy (eV) |
| --- | --- | --- |
| N#CCC([O-])C(O)CF | O | 14.976 |
| N#CCC(O)C([O-])CF | O | 15.069 |
| N#C[CH-]C(O)C(O)CF | C | 15.496 |

OCCc1cccc(CCl)c1

| ion formed | atom | deprotonation enthalpy (eV) |
| --- | --- | --- |
| [O-]CCc1cccc(CCl)c1 | O | 15.955 |

NC1COC([N+](=O)[O-])C1

| ion formed | atom | deprotonation enthalpy (eV) |
| --- | --- | --- |
| NC1CO[C-]([N+](=O)[O-])C1 | C | 15.640 |
| [NH-]C1COC([N+](=O)[O-])C1 | N | 16.427 |

CC(=O)CCC(=O)OP(=O)(O)O

| ion formed | atom | deprotonation enthalpy (eV) |
| --- | --- | --- |
| CC(=O)CCC(=O)OP(=O)([O-])O | O | 13.914 |

CS(=O)(=O)C1CN(C2CC2)CCO1

| ion formed | atom | deprotonation enthalpy (eV) |
| --- | --- | --- |
| [CH2-]S(=O)(=O)C1CN(C2CC2)CCO1 | C | 15.864 |
| CS(=O)(=O)[C-]1CN(C2CC2)CCO1 | C | 16.080 |

CN(CCl)C(=O)CC(N)=O

| ion formed | atom | deprotonation enthalpy (eV) |
| --- | --- | --- |
| CN(CCl)C(=O)[CH-]C(N)=O | C | 14.725 |
| CN(CCl)C(=O)CC([NH-])=O | N | 15.141 |

COC(=O)C(N)C(=O)NCC#N

| ion formed | atom | deprotonation enthalpy (eV) |
| --- | --- | --- |
| COC(=O)C(N)C(=O)[N-]CC#N | N | 14.639 |
| COC(=O)[C-](N)C(=O)NCC#N | C | 14.651 |
| COC(=O)C(N)C(=O)N[CH-]C#N | C | 15.706 |

C[Si](C)(C)C(O)C(=O)CS(C)(=O)=O

| ion formed | atom | deprotonation enthalpy (eV) |
| --- | --- | --- |
| C[Si](C)(C)C(O)C(=O)[CH-]S(C)(=O)=O | C | 14.427 |
| C[Si](C)(C)[C-](O)C(=O)CS(C)(=O)=O | C | 14.685 |
| C[Si](C)(C)C([O-])C(=O)CS(C)(=O)=O | O | 15.167 |
| [CH2-]S(=O)(=O)CC(=O)C(O)[Si](C)(C)C | C | 15.324 |

C#Cc1cccc(NC(=O)C[N+](=O)[O-])c1

| ion formed | atom | deprotonation enthalpy (eV) |
| --- | --- | --- |
| C#Cc1cccc(NC(=O)[CH-][N+](=O)[O-])c1 | C | 14.004 |
| C#Cc1cccc([N-]C(=O)C[N+](=O)[O-])c1 | N | 14.384 |
| [C-]#Cc1cccc(NC(=O)C[N+](=O)[O-])c1 | C | 15.856 |